Reaction energies, calculated (gas phase, 298.15 K, ±0.4 to 0.8 kcal/mol):

reaction: type; heat of reaction (kcal/mol); Gibbs energy of reaction (kcal/mol)
FC1CO1 + O ⇌ OCC(O)F: opening of the epoxide with water; -28.2; -17.5
FC1CO1 + ClCl ⇌ FC1OC1Cl + Cl: chlorination of a saturated carbon; -29.1; -28.7
FCC1CO1 + C ⇌ CC1CO1 + CF: exchange of groups with methane; 3.3; 2.3
FCC1CO1 + ClCl ⇌ FCC1(Cl)CO1 + Cl: chlorination of a saturated carbon; -31.2; -30.3
Fc1ccc(C2CO2)cc1 + O[N+](=O)[O-] ⇌ O=[N+]([O-])c1cc(C2CO2)ccc1F + O: nitration of the aromatic ring with nitric acid; -23.1; -21.7
Fc1ccc(C2CO2)cc1 + O ⇌ OCC(O)c1ccc(F)cc1: opening of the epoxide with water; -21.9; -11.3
N#CC1CO1 + O ⇌ N#CC(O)CO: opening of the epoxide with water; -24.2; -13.6
N#CC1CO1 + ClCl ⇌ N#CC1OC1Cl + Cl: chlorination of a saturated carbon; -28.6; -28.2
NC(=O)C1CO1 + O ⇌ N + O=C(O)C1CO1: hydrolysis of the C(=O)-N bond; 4.8; 5.1
NC(=O)C1CO1 + C ⇌ CC1CO1 + NC=O: exchange of groups with methane; 8.1; 5.6
NC1CO1 + ClCl ⇌ NC1OC1Cl + Cl: chlorination of a saturated carbon; -31.6; -31.1
NC1CO1 + ClCl ⇌ NC1(Cl)CO1 + Cl: chlorination of a saturated carbon; -29.6; -29.1
NCC1CO1 + O ⇌ NCC(O)CO: opening of the epoxide with water; -24.9; -13.6
NCC1CO1 + C ⇌ CC1CO1 + CN: exchange of groups with methane; 4.7; 2.6
OB(O)C1CO1 + O ⇌ OCC(O)B(O)O: opening of the epoxide with water; -21.7; -11.5
OB(O)C1CO1 + ClCl ⇌ OB(O)C1OC1Cl + Cl: chlorination of a saturated carbon; -30.3; -29.9
OC1CO1 ⇌ O=C1CO1 + [H][H]: loss of hydrogen from the alcohol; 15.9; 7.3
OC1CO1 + ClCl ⇌ OC1(Cl)CO1 + Cl: chlorination of a saturated carbon; -30.5; -29.9
[SiH3]C1CO1 + ClCl ⇌ [SiH3]C1(Cl)CO1 + Cl: chlorination of a saturated carbon; -31.5; -31.0
[SiH3]C1CO1 + O ⇌ OCC(O)[SiH3]: opening of the epoxide with water; -21.0; -10.7
c1cc(C2CO2)ccn1 + ClCl ⇌ ClC1(c2ccncc2)CO1 + Cl: chlorination of a saturated carbon; -29.5; -28.6
c1cc(C2CO2)ccn1 + O ⇌ OCC(O)c1ccncc1: opening of the epoxide with water; -21.8; -11.2
BrC1COCO1 + N ⇌ NC1COCO1 + Br: exchange of bromine for amino; -0.9; -0.1
BrC1COCO1 + ClCl ⇌ ClC1OCOC1Br + Cl: chlorination of a saturated carbon; -32.2; -31.9